Calculated tautomers (gas phase, 298.15 K, ±0.3 kcal/mol)

tautomer A: tautomer B, ΔH (A to B) (kcal/mol), ΔG (A to B) (kcal/mol)
- CC(=O)OCO[SiH3]: C=C(O)OCO[SiH3], 26.3, 26.3